# Computed heats of reaction (gas phase, 298.15 K, ±0.7 kcal/mol)

| reaction | type | reaction enthalpy (kcal/mol) | Gibbs energy of reaction (kcal/mol) |
| --- | --- | --- | --- |
| CC(=O)OC1CC(Br)CO1 + chlorine (ClCl) ⇌ CC(=O)OC1CC(Cl)(Br)CO1 + hydrogen chloride (Cl) | chlorination of a saturated carbon | -25.4 | -23.7 |